Dissociation curves, calculated (gas phase, molecules kept rigid in the shapes that they have in contact, zero with the same shapes far apart, from a machine-learned potential, ±0.1 kcal/mol)

bromide, [Br-] and hydrogen chloride, Cl, Br···H:

distance (Å): interaction energy (kcal/mol)
1.59: -12.2
1.79: -20.4
1.99: -22.2
2.19: -21.2
2.39: -19.1
2.69: -15.7
2.99: -12.7
3.49: -8.9
3.99: -6.5
4.99: -3.8
5.99: -2.4
7.99: -1.3

O=C1OC[C@@H]1O and OC=O, O···H:

1.34: -5.4
1.54: -14.7
1.74: -16.7
1.94: -15.6
2.14: -13.5
2.44: -10.2
2.74: -7.5
3.24: -4.4
3.74: -2.7
4.74: -1.1
5.74: -0.5
7.74: -0.2

NCC1=CC1 and acetone, CC(C)=O, C···C:

2.97: -3.2
3.17: -5.0
3.37: -5.5
3.57: -5.2
3.77: -4.6
4.07: -3.6
4.37: -2.7
4.87: -1.6
5.37: -0.9
6.37: -0.3
7.37: -0.1
9.37: 0.0